**Conformers (calculated, isolated molecules, atoms numbered as in the SMILES, hydrogens last, ±0.4 kJ/mol)**

**NC(=O)[C@H]1CCCC[C@H]1C(=O)Oc1ccc2ccccc2c1**

{"conformer": "1", "shape": "H23-N1-C2-O3 11°; N1-C2-C4-C5 19°; C8-C9-C10-O11 112°; C9-C10-O12-C13 -175°; C10-O12-C13-C14 62°; C2 on C4 equatorial; C10 on C9 axial", "energy_above_the_lowest_kj_per_mol": 0.00}
{"conformer": "2", "shape": "H23-N1-C2-O3 -166°; N1-C2-C4-C5 57°; C8-C9-C10-O11 164°; C9-C10-O12-C13 172°; C10-O12-C13-C14 -66°; C2 on C4 axial; C10 on C9 equatorial", "energy_above_the_lowest_kj_per_mol": 0.18}
{"conformer": "3", "shape": "H23-N1-C2-O3 -170°; N1-C2-C4-C5 49°; C8-C9-C10-O11 -18°; C9-C10-O12-C13 -173°; C10-O12-C13-C14 -118°; C2 on C4 axial; C10 on C9 equatorial", "energy_above_the_lowest_kj_per_mol": 1.65}
{"conformer": "4", "shape": "H23-N1-C2-O3 5°; N1-C2-C4-C5 157°; C8-C9-C10-O11 -1°; C9-C10-O12-C13 -179°; C10-O12-C13-C14 -137°; C2 on C4 axial; C10 on C9 equatorial", "energy_above_the_lowest_kj_per_mol": 5.16}
{"conformer": "5", "shape": "H23-N1-C2-O3 -10°; N1-C2-C4-C5 150°; C8-C9-C10-O11 34°; C9-C10-O12-C13 -173°; C10-O12-C13-C14 -106°; C2 on C4 equatorial; C10 on C9 axial", "energy_above_the_lowest_kj_per_mol": 5.52}

**NC(=O)[C@H]1CCCC[C@@H]1C(=O)Oc1ccc2ccccc2c1**

{"conformer": "1", "shape": "H23-N1-C2-O3 -158°; N1-C2-C4-C5 136°; C8-C9-C10-O11 -96°; C9-C10-O12-C13 -176°; C10-O12-C13-C14 66°; C2 on C4 equatorial; C10 on C9 equatorial", "energy_above_the_lowest_kj_per_mol": 0.00}
{"conformer": "2", "shape": "H23-N1-C2-O3 -12°; N1-C2-C4-C5 104°; C8-C9-C10-O11 -107°; C9-C10-O12-C13 177°; C10-O12-C13-C14 -64°; C2 on C4 equatorial; C10 on C9 equatorial", "energy_above_the_lowest_kj_per_mol": 0.81}
{"conformer": "3", "shape": "H23-N1-C2-O3 -10°; N1-C2-C4-C5 97°; C8-C9-C10-O11 -94°; C9-C10-O12-C13 17°; C10-O12-C13-C14 -119°; C2 on C4 equatorial; C10 on C9 equatorial", "energy_above_the_lowest_kj_per_mol": 10.99}
{"conformer": "4", "shape": "H23-N1-C2-O3 -9°; N1-C2-C4-C5 135°; C8-C9-C10-O11 -80°; C9-C10-O12-C13 14°; C10-O12-C13-C14 -119°; C2 on C4 equatorial; C10 on C9 equatorial", "energy_above_the_lowest_kj_per_mol": 12.07}
{"conformer": "5", "shape": "H23-N1-C2-O3 -169°; N1-C2-C4-C5 49°; C8-C9-C10-O11 -136°; C9-C10-O12-C13 177°; C10-O12-C13-C14 -68°; C2 on C4 axial; C10 on C9 axial", "energy_above_the_lowest_kj_per_mol": 12.37}

**CC(=O)NCC(C)(C)CN**

{"conformer": "1", "shape": "C1-C2-N4-C5 -175°; C2-N4-C5-C6 111°; N4-C5-C6-C7 -55°; C5-C6-C9-N10 -63°; C6-C9-N10-H25 -72°; hydrogen bond N4-H···N10 2.19 Å", "energy_above_the_lowest_kj_per_mol": 0.00}
{"conformer": "2", "shape": "C1-C2-N4-C5 178°; C2-N4-C5-C6 102°; N4-C5-C6-C7 60°; C5-C6-C9-N10 -59°; C6-C9-N10-H25 -56°; hydrogen bond N10-H···O3 2.16 Å", "energy_above_the_lowest_kj_per_mol": 0.26}
{"conformer": "3", "shape": "C1-C2-N4-C5 179°; C2-N4-C5-C6 135°; N4-C5-C6-C7 -58°; C5-C6-C9-N10 -67°; C6-C9-N10-H25 170°; hydrogen bond N4-H···N10 2.13 Å", "energy_above_the_lowest_kj_per_mol": 0.47}
{"conformer": "4", "shape": "C1-C2-N4-C5 -179°; C2-N4-C5-C6 -100°; N4-C5-C6-C7 62°; C5-C6-C9-N10 63°; C6-C9-N10-H25 79°", "energy_above_the_lowest_kj_per_mol": 8.89}
{"conformer": "5", "shape": "C1-C2-N4-C5 177°; C2-N4-C5-C6 101°; N4-C5-C6-C7 60°; C5-C6-C9-N10 60°; C6-C9-N10-H25 72°", "energy_above_the_lowest_kj_per_mol": 10.98}

**NC(=O)COCOCO**

{"conformer": "1", "shape": "H10-N1-C2-O3 1°; N1-C2-C4-O5 3°; C2-C4-O5-C6 -174°; C4-O5-C6-O7 -66°; O5-C6-O7-C8 -72°", "energy_above_the_lowest_kj_per_mol": 0.00}
{"conformer": "2", "shape": "H10-N1-C2-O3 -5°; N1-C2-C4-O5 -6°; C2-C4-O5-C6 -92°; C4-O5-C6-O7 94°; O5-C6-O7-C8 73°; hydrogen bond N1-H···O9 2.05 Å", "energy_above_the_lowest_kj_per_mol": 1.97}
{"conformer": "3", "shape": "H10-N1-C2-O3 -7°; N1-C2-C4-O5 -3°; C2-C4-O5-C6 -179°; C4-O5-C6-O7 -67°; O5-C6-O7-C8 -66°", "energy_above_the_lowest_kj_per_mol": 2.31}
{"conformer": "4", "shape": "H10-N1-C2-O3 -8°; N1-C2-C4-O5 10°; C2-C4-O5-C6 88°; C4-O5-C6-O7 70°; O5-C6-O7-C8 72°", "energy_above_the_lowest_kj_per_mol": 2.37}
{"conformer": "5", "shape": "H10-N1-C2-O3 -172°; N1-C2-C4-O5 -164°; C2-C4-O5-C6 87°; C4-O5-C6-O7 -56°; O5-C6-O7-C8 -89°; hydrogen bond O9-H···O3 1.86 Å", "energy_above_the_lowest_kj_per_mol": 3.03}

**CCC(=O)CCC(=O)c1ccc(Cl)cc1**

{"conformer": "1", "shape": "C1-C2-C3-O4 -6°; C2-C3-C5-C6 150°; C3-C5-C6-C7 -67°; C5-C6-C7-O8 -1°; C6-C7-C9-C10 179°", "energy_above_the_lowest_kj_per_mol": 0.00}
{"conformer": "2", "shape": "C1-C2-C3-O4 -93°; C2-C3-C5-C6 -161°; C3-C5-C6-C7 68°; C5-C6-C7-O8 8°; C6-C7-C9-C10 178°", "energy_above_the_lowest_kj_per_mol": 3.94}
{"conformer": "3", "shape": "C1-C2-C3-O4 0°; C2-C3-C5-C6 -180°; C3-C5-C6-C7 180°; C5-C6-C7-O8 0°; C6-C7-C9-C10 0°", "energy_above_the_lowest_kj_per_mol": 4.58}
{"conformer": "4", "shape": "C1-C2-C3-O4 121°; C2-C3-C5-C6 -152°; C3-C5-C6-C7 66°; C5-C6-C7-O8 3°; C6-C7-C9-C10 -2°", "energy_above_the_lowest_kj_per_mol": 5.56}

**CC(=O)NCOc1cccc(C(C)(C)C)c1**

{"conformer": "1", "shape": "C1-C2-N4-C5 -179°; C2-N4-C5-O6 121°; N4-C5-O6-C7 -73°; C5-O6-C7-C8 175°; C10-C11-C12-C13 -118°", "energy_above_the_lowest_kj_per_mol": 0.00}
{"conformer": "2", "shape": "C1-C2-N4-C5 -173°; C2-N4-C5-O6 118°; N4-C5-O6-C7 -69°; C5-O6-C7-C8 166°; C10-C11-C12-C13 55°", "energy_above_the_lowest_kj_per_mol": 2.47}
{"conformer": "3", "shape": "C1-C2-N4-C5 -180°; C2-N4-C5-O6 121°; N4-C5-O6-C7 -74°; C5-O6-C7-C8 -5°; C10-C11-C12-C13 123°", "energy_above_the_lowest_kj_per_mol": 5.49}
{"conformer": "4", "shape": "C1-C2-N4-C5 15°; C2-N4-C5-O6 73°; N4-C5-O6-C7 -177°; C5-O6-C7-C8 -4°; C10-C11-C12-C13 1°", "energy_above_the_lowest_kj_per_mol": 15.31}
{"conformer": "5", "shape": "C1-C2-N4-C5 -18°; C2-N4-C5-O6 -73°; N4-C5-O6-C7 179°; C5-O6-C7-C8 1°; C10-C11-C12-C13 1°", "energy_above_the_lowest_kj_per_mol": 15.31}